Calculated conformers (gas phase, atoms numbered as in the SMILES, hydrogens last, ±0.4 kJ/mol)

CO[C@]1(Br)CCC[C@H](P(C)C)C1

conformer	shape	ΔE (kJ/mol)
1	C1-O2-C3-Br4 70°; C7-C8-P9-C10 169°; O2 on C3 equatorial; Br4 on C3 axial; P9 on C8 equatorial	0.00
2	C1-O2-C3-Br4 -70°; C7-C8-P9-C10 167°; O2 on C3 equatorial; Br4 on C3 axial; P9 on C8 equatorial	0.09
3	C1-O2-C3-Br4 70°; C7-C8-P9-C10 -81°; O2 on C3 equatorial; Br4 on C3 axial; P9 on C8 equatorial	3.82
4	C1-O2-C3-Br4 -69°; C7-C8-P9-C10 -82°; O2 on C3 equatorial; Br4 on C3 axial; P9 on C8 equatorial	4.39
5	C1-O2-C3-Br4 -70°; C7-C8-P9-C10 -45°; O2 on C3 equatorial; Br4 on C3 axial; P9 on C8 equatorial	4.44

CO[C@]1(Br)CCC[C@@H](P(C)C)C1

conformer	shape	ΔE (kJ/mol)
1	C1-O2-C3-Br4 -69°; C7-C8-P9-C10 -68°; O2 on C3 axial; Br4 on C3 equatorial; P9 on C8 equatorial	0.00
2	C1-O2-C3-Br4 69°; C7-C8-P9-C10 -69°; O2 on C3 axial; Br4 on C3 equatorial; P9 on C8 equatorial	0.57
3	C1-O2-C3-Br4 -69°; C7-C8-P9-C10 -177°; O2 on C3 axial; Br4 on C3 equatorial; P9 on C8 equatorial	2.71
4	C1-O2-C3-Br4 70°; C7-C8-P9-C10 -177°; O2 on C3 axial; Br4 on C3 equatorial; P9 on C8 equatorial	3.18
5	C1-O2-C3-Br4 -70°; C7-C8-P9-C10 47°; O2 on C3 axial; Br4 on C3 equatorial; P9 on C8 equatorial	3.63

NCc1ncc(Br)cn1

conformer	shape	ΔE (kJ/mol)
1	H10-N1-C2-C3 -65°; N1-C2-C3-N4 -34°	0.00
2	H10-N1-C2-C3 -168°; N1-C2-C3-N4 -150°	2.49

C=C/C=C(/C=O)NC(C)=O

conformer	shape	ΔE (kJ/mol)
1	C1-C2-C3-C4 176°; C3-C4-C5-O6 174°; C3-C4-N7-C8 45°; C4-N7-C8-C9 170°	0.00
2	C1-C2-C3-C4 175°; C3-C4-C5-O6 -172°; C3-C4-N7-C8 -57°; C4-N7-C8-C9 6°	14.93
3	C1-C2-C3-C4 -16°; C3-C4-C5-O6 -174°; C3-C4-N7-C8 -50°; C4-N7-C8-C9 -168°	17.29
4	C1-C2-C3-C4 -175°; C3-C4-C5-O6 17°; C3-C4-N7-C8 -140°; C4-N7-C8-C9 178°	18.38
5	C1-C2-C3-C4 -175°; C3-C4-C5-O6 -171°; C3-C4-N7-C8 -134°; C4-N7-C8-C9 6°	18.74

C=C/C=C(\C=O)NC(C)=O

conformer	shape	ΔE (kJ/mol)
1	C1-C2-C3-C4 180°; C3-C4-C5-O6 -180°; C3-C4-N7-C8 -1°; C4-N7-C8-C9 -178°	0.00
2	C1-C2-C3-C4 -46°; C3-C4-C5-O6 177°; C3-C4-N7-C8 -4°; C4-N7-C8-C9 180°	11.48
3	C1-C2-C3-C4 180°; C3-C4-C5-O6 -180°; C3-C4-N7-C8 0°; C4-N7-C8-C9 0°	24.13
4	C1-C2-C3-C4 180°; C3-C4-C5-O6 -24°; C3-C4-N7-C8 141°; C4-N7-C8-C9 -176°	26.10
5	C1-C2-C3-C4 179°; C3-C4-C5-O6 -2°; C3-C4-N7-C8 -1°; C4-N7-C8-C9 178°	27.91

CCCNC(=O)OCC=O

conformer	shape	ΔE (kJ/mol)
1	C1-C2-C3-N4 -61°; C2-C3-N4-C5 -75°; C3-N4-C5-O6 -12°; N4-C5-O7-C8 -171°; C5-O7-C8-C9 73°	0.00
2	C1-C2-C3-N4 -178°; C2-C3-N4-C5 79°; C3-N4-C5-O6 11°; N4-C5-O7-C8 172°; C5-O7-C8-C9 -75°	0.34
3	C1-C2-C3-N4 63°; C2-C3-N4-C5 -100°; C3-N4-C5-O6 -4°; N4-C5-O7-C8 -178°; C5-O7-C8-C9 -68°	1.12
4	C1-C2-C3-N4 63°; C2-C3-N4-C5 84°; C3-N4-C5-O6 0°; N4-C5-O7-C8 -172°; C5-O7-C8-C9 76°	2.26
5	C1-C2-C3-N4 -62°; C2-C3-N4-C5 -72°; C3-N4-C5-O6 165°; N4-C5-O7-C8 172°; C5-O7-C8-C9 -76°	4.56